Reaction energies, calculated (isolated molecules, 298.15 K, ±4 kJ/mol)

reaction,type,ΔH (kJ/mol),ΔG (kJ/mol)
CC(C)(C)C1CCCCC1NCc1ccccc1 + chlorine (ClCl) -> CC(C)(C)C1CCCCC1NCc1ccc(Cl)cc1 + hydrogen chloride (Cl),chlorination of the aromatic ring,-118.6,-117.6
CC(C)(C)C1CCCCC1NCc1ccccc1 + chlorine (ClCl) -> CC(C)(C)C1CCCCC1NCc1cccc(Cl)c1 + hydrogen chloride (Cl),chlorination of the aromatic ring,-119.2,-117.8
CC(C)(C)C1CCCCC1NCc1ccccc1 + chlorine (ClCl) -> CC(C)(C)C1CCC(Cl)CC1NCc1ccccc1 + hydrogen chloride (Cl),chlorination of a saturated carbon,-131.3,-128.9
CC(C)(C)C1CCCCC1NCc1ccccc1 + chlorine (ClCl) -> CC(C)(C)C1C(Cl)CCCC1NCc1ccccc1 + hydrogen chloride (Cl),chlorination of a saturated carbon,-125.5,-122.6
CC(C)(C)C1CCCCC1NCc1ccccc1 + nitric acid (O[N+](=O)[O-]) -> CC(C)(C)C1CCCCC1NCc1cccc([N+](=O)[O-])c1 + water (O),nitration of the aromatic ring with nitric acid,-126.2,-119.5
CC(C)(C)C1CCCCC1NCc1ccccc1 + methane (C) -> ethane (CC) + CC(C)C1CCCCC1NCc1ccccc1,exchange of groups with methane,11.7,4.1
CC(C)(C)C1CCCCC1NCc1ccccc1 + nitric acid (O[N+](=O)[O-]) -> CC(C)(C)C1CCCCC1NCc1ccccc1[N+](=O)[O-] + water (O),nitration of the aromatic ring with nitric acid,-122.5,-113.7
CC(C)(C)C1CCCCC1NCc1ccccc1 + methane (C) -> isobutane (CC(C)C) + CC1CCCCC1NCc1ccccc1,exchange of groups with methane,3.6,-11.0